Calculated geometry of CN(N)[C@@H]1CC[C@](C#N)(C(=O)O[C@H](O)NO)CN1, C9H17N5O4 (isolated molecules, Å, at the energy minimum):

Rotational constants (GHz): 0.616, 0.258, 0.220

35
C9H17N5O4
N 1.1381 1.3599 -3.5596
H 0.4628 -0.9769 -4.5360
C -0.8430 0.9176 1.0876
H 1.2511 -1.1458 3.7287
N -2.5552 1.6382 2.9391
C -0.3305 2.1445 0.3196
H 1.4260 1.2507 -0.5776
O -0.3076 -2.8895 4.2990
H -1.8942 -0.9304 0.6154
C 1.0509 -1.7450 2.8388
H 0.5130 1.6682 -4.3042
H 0.7786 2.6221 -1.4580
N 0.5039 -3.0328 3.1363
H -0.6751 -1.3949 -3.2408
H 1.2770 -3.6221 3.4229
H -1.1701 1.2797 -2.1690
H 2.5947 -1.0998 1.9653
O 2.1637 -1.9557 2.0635
H -1.0023 0.0014 -4.2876
C -1.7852 1.3227 2.1353
C 0.3219 0.2047 1.7820
H 0.0424 -0.9550 -0.7521
C -0.2130 -0.5768 -3.7831
O 0.0140 -1.0518 2.1048
C 0.5008 1.7366 -0.8936
H -2.4567 0.4942 -0.2589
H -1.1870 -3.0937 3.9744
H 0.2532 2.7749 0.9867
N -0.7532 -0.3918 -1.0360
C -0.2714 0.7673 -1.7777
H 1.9810 1.0203 -4.0020
N 0.5520 0.2595 -2.8675
H -1.2038 2.7172 0.0005
C -1.5695 -0.0318 0.0988
O 1.3932 0.7140 2.0049